## Isomers (calculated, gas phase, 298.15 K, from a machine-learned potential, ±0.2 kcal/mol)

### C5H7F3O2

isomer: ΔH relative to the lowest isomer listed (kcal/mol)
COC/C=C/OC(F)(F)F: 0.0
COC/C=C\OC(F)(F)F: 0.4

### C6H8BNO2S

OB(O)C/N=C\c1cccs1: 3.5
OB(O)C/N=C/c1cccs1: 0.0

### C3H6O3S2

CS(=O)(=O)[C@@H]1O[C@H]1S: 52.2
O=C(O)CSSCO: 0.0
CS(=O)(=O)CC(=O)S: 18.5
O=C(OCS)[C@@H](O)S: 13.5
CS(=O)(=O)C(=O)CS: 29.5